**Bonds broken and formed (calculated, gas phase, 298.15 K, bond dissociation enthalpies in kJ/mol, ±3 kJ/mol)**

COC(=O)c1cc(Br)cc(-c2ccccc2)c1 + F → Fc1ccccc1 + COC(=O)c1cccc(Br)c1: ΔH 63.5 kJ/mol
  broken: C-C in COC(=O)c1cc(Br)cc(-c2ccccc2)c1 496.1, F-H in F 570.3
  formed: C-F in Fc1ccccc1 529.5, C-H in COC(=O)c1cccc(Br)c1 473.4